Computed dissociation curves (isolated molecules, molecules kept rigid in the shapes that they have in contact, zero with the same shapes far apart, from a machine-learned potential, ±0.4 kJ/mol):

S/C=C/C1CC1 and C#C, S···C

distance (Å): energy (kJ/mol)
3.39: -8
3.59: -12
3.79: -13
3.99: -13
4.19: -12
4.49: -9
4.79: -7
5.29: -5
5.79: -3
6.79: -1
7.79: -1
9.79: 0

C#CC(C)C and COC, C···C

3.26: -7
3.46: -13
3.66: -14
3.86: -14
4.06: -12
4.36: -9
4.66: -7
5.16: -4
5.66: -3
6.66: -1
7.66: -1
9.66: 0

NO and NO, N···H

1.51: -9
1.71: -45
1.91: -52
2.11: -48
2.31: -41
2.61: -29
2.91: -20
3.41: -10
3.91: -6
4.91: -2
5.91: -1
7.91: 0

C#N and CF, H···F

1.66: -5
1.86: -14
2.06: -16
2.26: -15
2.46: -13
2.76: -10
3.06: -8
3.56: -5
4.06: -4
5.06: -2
6.06: -1
8.06: -1

CC[C@@H]1C=N1 and OC=O, N···H

1.44: -11
1.64: -35
1.84: -40
2.04: -37
2.24: -32
2.54: -24
2.84: -18
3.34: -11
3.84: -7
4.84: -3
5.84: -1
7.84: -1

c1ccsc1 and CNC(C)=O, S···C

3.01: -11
3.21: -19
3.41: -20
3.61: -19
3.81: -17
4.11: -14
4.41: -10
4.91: -6
5.41: -4
6.41: -2
7.41: -1
9.41: 0